## Geometry, calculated (gas phase, Å, at the energy minimum)

39
C12H16F3N5O3
H 1.1208 1.6326 2.1044
H 0.1643 -0.9529 -1.6337
C -2.2840 -0.0767 1.1608
H 1.4211 -2.6584 3.5442
C 0.8495 0.7106 2.6195
H -2.5305 1.2958 2.9576
F 2.1243 -2.1081 -0.2797
N 0.5933 -2.4226 3.0122
H -1.5251 -0.5571 -1.3887
C -0.4316 0.9129 -2.4392
H -0.8459 -0.4552 3.0853
C -0.7728 -0.3373 1.0165
H -2.8427 0.1528 0.2573
H 0.7265 0.6103 0.0273
H -1.7293 2.0216 1.5393
C 1.8379 -2.6732 0.8973
F 1.2581 -3.8462 0.6532
C 1.7121 -0.4641 2.0684
N -0.2393 0.7546 -3.7345
O -0.1279 3.4098 -6.1452
C -1.8882 1.1063 2.1030
H 2.2317 -0.1592 1.1605
N -0.5752 2.2219 -2.1731
C -0.5857 0.3209 2.3661
H -0.7201 2.6396 -1.2702
C -0.2834 2.0338 -4.2074
H 2.4931 -0.7294 2.7790
O 0.0931 1.2021 -6.3794
H 1.0443 0.8625 3.6790
H -2.7666 -0.8783 1.7144
C 0.9408 -1.7747 1.7681
O -0.2435 -1.6566 0.9892
C -0.1035 2.3182 -5.6584
H 0.0710 0.4498 -5.7690
H 0.0825 -3.2749 2.8182
N -0.2698 0.4648 -0.0787
F 3.0013 -2.9210 1.5154
N -0.4823 2.9634 -3.2926
C -0.5179 -0.1383 -1.3864
SMILES: N[C@]1(C(F)(F)F)CC[C@H]2CC[C@]2(NCc2nc(C(=O)O)n[nH]2)O1